Bond strengths (calculated, gas phase, 298.15 K, machine-learned potential, ±0.02 eV)

O=CN(C[SiH3])Cc1ccc(Cl)cc1:

bond	radicals formed	bond dissociation enthalpy (eV)
C-N	formyl radical, [CH]=O + [SiH3]C[N]Cc1ccc(Cl)cc1	3.981
C-N	O=C[N]Cc1ccc(Cl)cc1 + [CH2][SiH3]	3.858
C-Si	[CH2]N(C=O)Cc1ccc(Cl)cc1 + [SiH3]	3.327
C-N	O=C[N]C[SiH3] + [CH2]c1ccc(Cl)cc1	3.295
C-C	[CH2]N(C=O)C[SiH3] + Clc1cc[c]cc1	4.182
C-Cl	O=CN(C[SiH3])Cc1cc[c]cc1 + chlorine atom, [Cl]	4.203
C-H	O=[C]N(C[SiH3])Cc1ccc(Cl)cc1 + hydrogen atom, [H]	4.092
C-H	O=CN([CH][SiH3])Cc1ccc(Cl)cc1 + hydrogen atom, [H]	3.765
Si-H	O=CN(C[SiH2])Cc1ccc(Cl)cc1 + hydrogen atom, [H]	4.005
C-H	O=CN([CH]c1ccc(Cl)cc1)C[SiH3] + hydrogen atom, [H]	3.769
C-H	O=CN(C[SiH3])Cc1[c]cc(Cl)cc1 + hydrogen atom, [H]	4.903
C-H	O=CN(C[SiH3])Cc1c[c]c(Cl)cc1 + hydrogen atom, [H]	4.969

COc1nc2ccc(S)cc2[nH]1:

bond	radicals formed	bond dissociation enthalpy (eV)
C-O	methyl radical, [CH3] + [O]c1nc2ccc(S)cc2[nH]1	2.480
C-O	methoxy radical, C[O] + Sc1ccc2n[c][nH]c2c1	4.849
C-S	COc1nc2cc[c]cc2[nH]1 + sulfanyl radical, [SH]	3.806
C-H	[CH2]Oc1nc2ccc(S)cc2[nH]1 + hydrogen atom, [H]	4.328
C-H	COc1nc2[c]cc(S)cc2[nH]1 + hydrogen atom, [H]	4.962
C-H	COc1nc2c[c]c(S)cc2[nH]1 + hydrogen atom, [H]	4.911
S-H	COc1nc2ccc([S])cc2[nH]1 + hydrogen atom, [H]	3.362
C-H	COc1nc2ccc(S)[c]c2[nH]1 + hydrogen atom, [H]	4.942
N-H	COC1=Nc2ccc(S)cc2[N]1 + hydrogen atom, [H]	3.939

NC(=O)Oc1cnsc1:

bond	radicals formed	bond dissociation enthalpy (eV)
C-N	amino radical, [NH2] + O=[C]Oc1cnsc1	4.564
C-O	N[C]=O + [O]c1cnsc1	3.228
C-O	NC([O])=O + [c]1cnsc1	4.393
N-H	[NH]C(=O)Oc1cnsc1 + hydrogen atom, [H]	4.932
C-H	NC(=O)Oc1[c]nsc1 + hydrogen atom, [H]	4.842
C-H	NC(=O)Oc1[c]snc1 + hydrogen atom, [H]	5.095

N#Cc1ncc[nH]1:

bond	radicals formed	bond dissociation enthalpy (eV)
C-C	[C]#N + [c]1ncc[nH]1	5.848
C-H	N#Cc1n[c]c[nH]1 + hydrogen atom, [H]	5.129
C-H	N#Cc1nc[c][nH]1 + hydrogen atom, [H]	5.242
N-H	N#CC1=NC=C[N]1 + hydrogen atom, [H]	4.201

ClCCc1ccccc1:

bond	radicals formed	bond dissociation enthalpy (eV)
C-Cl	chlorine atom, [Cl] + [CH2]Cc1ccccc1	3.708
C-C	[CH2]Cl + benzyl radical, [CH2]c1ccccc1	3.330
C-C	[CH2]CCl + phenyl radical, [c]1ccccc1	4.450
C-H	Cl[CH]Cc1ccccc1 + hydrogen atom, [H]	4.250
C-H	ClC[CH]c1ccccc1 + hydrogen atom, [H]	3.834
C-H	ClCCc1[c]cccc1 + hydrogen atom, [H]	4.885
C-H	ClCCc1c[c]ccc1 + hydrogen atom, [H]	4.887
C-H	ClCCc1cc[c]cc1 + hydrogen atom, [H]	4.900

COc1ccncc1[N+](=O)[O-]:

bond	radicals formed	bond dissociation enthalpy (eV)
C-O	methyl radical, [CH3] + [O]c1ccncc1[N+](=O)[O-]	3.213
C-O	methoxy radical, C[O] + O=[N+]([O-])c1[c]ccnc1	4.388
C-H	[CH2]Oc1ccncc1[N+](=O)[O-] + hydrogen atom, [H]	4.305
C-H	COc1[c]cncc1[N+](=O)[O-] + hydrogen atom, [H]	4.918
C-H	COc1c[c]ncc1[N+](=O)[O-] + hydrogen atom, [H]	4.685
C-H	COc1ccn[c]c1[N+](=O)[O-] + hydrogen atom, [H]	4.744
C-N	COc1[c]cncc1 + O=[N+][O-]	2.895